Conformers of CC(=O)Oc1cc2ccc(F)cc2o1 (calculated, isolated molecules, atoms numbered as in the SMILES, hydrogens last, ±0.4 kJ/mol):

| conformer | shape | relative energy (kJ/mol) |
| --- | --- | --- |
| 1 | C1-C2-O4-C5 -180°; C2-O4-C5-C6 1° | 0.00 |
| 2 | C1-C2-O4-C5 179°; C2-O4-C5-C6 106° | 2.87 |
| 3 | C1-C2-O4-C5 -2°; C2-O4-C5-C6 109° | 14.97 |
| 4 | C1-C2-O4-C5 -5°; C2-O4-C5-C6 109° | 14.97 |